## Calculated conformers (gas phase, atoms numbered as in the SMILES, hydrogens last, from a machine-learned potential, ±0.1 kcal/mol)

### O=S(=O)(OCc1ccc(F)cc1)c1ccccc1

conformer,shape,relative energy (kcal/mol)
1,O1-S2-O4-C5 -26°; S2-O4-C5-C6 -70°; O4-C5-C6-C7 121°; O1-S2-C13-C14 5°,0.00
2,O1-S2-O4-C5 -175°; S2-O4-C5-C6 -95°; O4-C5-C6-C7 114°; O1-S2-C13-C14 -53°,0.94
3,O1-S2-O4-C5 171°; S2-O4-C5-C6 162°; O4-C5-C6-C7 -83°; O1-S2-C13-C14 -139°,1.94
4,O1-S2-O4-C5 65°; S2-O4-C5-C6 -178°; O4-C5-C6-C7 -87°; O1-S2-C13-C14 28°,2.85
5,O1-S2-O4-C5 -88°; S2-O4-C5-C6 -110°; O4-C5-C6-C7 -89°; O1-S2-C13-C14 170°,3.04

### CN(C)/C=C(/[SiH3])C1CC1

conformer,shape,relative energy (kcal/mol)
1,C1-N2-C4-C5 -178°; C4-C5-C7-C8 -53°,0.00
2,C1-N2-C4-C5 180°; C4-C5-C7-C8 -49°,0.00
3,C1-N2-C4-C5 -2°; C4-C5-C7-C8 65°,0.42
4,C1-N2-C4-C5 149°; C4-C5-C7-C8 78°,5.14

### CN(C)/C=C(\[SiH3])C1CC1

conformer,shape,relative energy (kcal/mol)
1,C1-N2-C4-C5 -7°; C4-C5-C7-C8 105°,0.00
2,C1-N2-C4-C5 13°; C4-C5-C7-C8 108°,0.17
3,C1-N2-C4-C5 -47°; C4-C5-C7-C8 -34°,1.25